Conformers of FC(F)(F)[C@H]1CO[C@@H](S)C1 (computed, isolated molecules, atoms numbered as in the SMILES, hydrogens last, ±0.4 kJ/mol)

| conformer | shape | relative energy (kJ/mol) |
| --- | --- | --- |
| 1 | F1-C2-C5-C6 59°; O7-C8-S9-H15 -63° | 0.0 |
| 2 | F1-C2-C5-C6 58°; O7-C8-S9-H15 85° | 3.2 |
| 3 | F1-C2-C5-C6 -55°; O7-C8-S9-H15 68° | 6.6 |
| 4 | F1-C2-C5-C6 65°; O7-C8-S9-H15 -73° | 7.2 |
| 5 | F1-C2-C5-C6 60°; O7-C8-S9-H15 70° | 9.3 |